Distorted molecules, calculated forces (kJ/mol/nm, ±9) and positions (nm). Atoms in the order of the SMILES, hydrogens last

## CCC[C@](N)(O)N(C)C

Energy above the relaxed shape: 40.9 kJ/mol

25
forces, positions
C -678 2022 -657 0.2530 0.0941 0.1775
C 442 -2673 234 0.1273 0.0220 0.1356
C 855 2127 -2189 0.0365 0.0973 0.0476
C -242 -1613 673 -0.0883 0.0305 -0.0016
N 1275 -574 -37 -0.1637 0.1181 -0.0872
O -360 373 -530 -0.1677 -0.0003 0.1147
N -1403 1899 2267 -0.0569 -0.1027 -0.0669
C 189 -1324 55 -0.1798 -0.1633 -0.1133
C 672 -999 -2290 0.0378 -0.0868 -0.1685
H 437 -619 585 0.3178 0.0378 0.2395
H 102 -150 23 0.3083 0.1257 0.0887
H 167 -768 -175 0.2276 0.1903 0.2290
H 161 -88 115 0.0699 -0.0068 0.2241
H -261 1057 657 0.1551 -0.0760 0.0844
H -166 85 -50 0.0061 0.1881 0.0999
H -443 -276 1047 0.0917 0.1334 -0.0452
H 7 905 338 -0.1700 0.2068 -0.0434
H -1177 -437 -194 -0.2558 0.0834 -0.0926
H 189 -340 159 -0.1244 -0.0736 0.1578
H -309 510 72 -0.1542 -0.2677 -0.1411
H 405 167 -453 -0.2552 -0.1675 -0.0328
H -273 179 -211 -0.2188 -0.1146 -0.2022
H 209 -172 445 0.0063 -0.0174 -0.2501
H 96 220 100 0.1358 -0.0602 -0.1313
H 108 491 17 0.0492 -0.1869 -0.2149

## O=C/C=C\[C@H]1C[C@@H]1[SiH3]

Energy above the relaxed shape: 127.7 kJ/mol

18
forces, positions
O 7725 1003 -3601 0.3677 0.1056 -0.1798
C -7949 4124 6770 0.2671 0.0677 -0.1477
C -137 -3197 -1820 0.1826 -0.0396 -0.1657
C 27 520 290 0.0603 -0.0685 -0.1181
C 66 141 27 -0.0226 0.0122 -0.0279
C -31 -84 7 -0.1720 0.0026 -0.0424
C -22 -55 -69 -0.1060 -0.0624 0.0761
Si 32 48 26 -0.1229 0.0124 0.2446
H 554 -1704 -1324 0.2103 0.1538 -0.0652
H -403 -715 -202 0.2326 -0.1086 -0.2323
H 94 18 -30 0.0152 -0.1624 -0.1487
H 57 -52 -53 0.0158 0.1085 0.0023
H -17 -11 5 -0.2098 -0.0618 -0.1205
H 32 3 -10 -0.2290 0.0930 -0.0265
H -15 -9 -2 -0.0974 -0.1703 0.0702
H -11 -6 -3 -0.0045 -0.0173 0.3276
H 0 -7 -15 -0.2435 -0.0379 0.3134
H -2 -17 2 -0.1345 0.1587 0.2268

## N#CC[C@H](C=O)/C=C/c1ccc(C#N)cc1

Energy above the relaxed shape: 26.9 kJ/mol

26
forces, positions
N 4 -5 -5 -0.3348 -0.0678 0.2456
C 4 -2 4 -0.2636 -0.1557 0.2218
C -41 -25 -3 -0.1737 -0.2657 0.1874
C 12 -110 88 -0.1168 -0.2476 0.0464
C -10 9 -42 -0.0364 -0.3699 0.0067
O 14 -24 29 -0.0135 -0.4623 0.0806
C -1077 1020 -1547 -0.0292 -0.1264 0.0350
C 5074 -380 4084 -0.0586 -0.0272 -0.0565
C -1014 -451 -438 0.0304 0.0937 -0.0672
C 119 114 19 -0.0217 0.2013 -0.1397
C -9 81 -22 0.0507 0.3183 -0.1563
C -14 11 -18 0.1780 0.3289 -0.1003
C 10 7 -2 0.2541 0.4493 -0.1174
N -13 -17 2 0.3159 0.5463 -0.1312
C -64 -6 -16 0.2320 0.2220 -0.0284
C -130 -207 28 0.1587 0.1056 -0.0125
H 11 12 6 -0.2279 -0.3599 0.1944
H 2 -3 6 -0.0928 -0.2702 0.2601
H 20 -12 21 -0.1984 -0.2383 -0.0260
H -11 0 16 0.0027 -0.3680 -0.0965
H -25 196 -161 0.0553 -0.1226 0.1031
H -2907 -183 -2073 -0.1396 -0.0322 -0.1146
H 8 11 -8 -0.1207 0.1932 -0.1826
H 18 -18 17 0.0096 0.4012 -0.2122
H 2 -10 7 0.3311 0.2306 0.0137
H 18 -9 6 0.2026 0.0231 0.0416

## O[C@@H](CCF)[C@H](O)c1ccncc1

Energy above the relaxed shape: 282.3 kJ/mol

25
forces, positions
O 3 -44 -20 0.1961 0.1960 -0.0235
C -33 -4 94 0.0865 0.1131 0.0132
C 20 12 -24 -0.0408 0.1509 -0.0610
C -9 11 16 -0.0985 0.2825 -0.0154
F 1 -7 -8 -0.0062 0.3861 -0.0366
C 88 105 457 0.1349 -0.0287 -0.0187
O -132 -156 69 0.1669 -0.0389 -0.1557
C 699 570 -7373 0.0323 -0.1324 0.0168
C 38 -27 -1649 -0.0380 -0.2026 -0.0802
C -212 -193 -105 -0.1346 -0.2941 -0.0396
N -1337 -1308 -343 -0.1652 -0.3193 0.0878
C -4954 -4682 309 -0.0962 -0.2518 0.1802
C 7200 6967 11162 -0.0134 -0.1738 0.1262
H -5 7 7 0.1643 0.2865 -0.0295
H -2 -27 -12 0.0689 0.1196 0.1212
H -21 -6 3 -0.1168 0.0745 -0.0434
H -5 -1 -11 -0.0210 0.1534 -0.1682
H 1 -6 -1 -0.1884 0.3086 -0.0709
H 4 -4 -4 -0.1205 0.2820 0.0913
H -36 -32 47 0.2245 -0.0453 0.0421
H -3 23 40 0.2220 0.0376 -0.1751
H -98 -99 -150 -0.0172 -0.1867 -0.1849
H 19 25 8 -0.1903 -0.3501 -0.1136
H 382 358 -80 -0.1208 -0.2735 0.2833
H -1611 -1483 -2432 0.0556 -0.1089 0.2303

## CN(C)C[C@H](O)[C@@H](O)CC#N

Energy above the relaxed shape: 687.9 kJ/mol

25
forces, positions
C -697 -4610 4443 -0.0113 0.2865 0.1004
N 7722 5048 3594 0.0248 0.1406 0.1012
C 387 6150 3513 0.0374 0.0773 0.2310
C -7414 745 -9320 -0.0537 0.0726 0.0319
C 4181 -8028 4205 0.0000 -0.0365 -0.0367
O -1655 -2813 -3638 0.1391 -0.0257 -0.0622
C -1683 -1509 -4790 -0.0553 -0.1130 -0.1446
O 220 -406 2227 -0.0294 -0.0387 -0.2750
C -5293 2021 6095 0.0042 -0.2642 -0.1883
C -3046 -4869 6314 -0.0267 -0.3652 -0.0872
N 2613 4991 -6436 -0.0641 -0.4403 0.0081
H -1429 1283 210 -0.1023 0.2719 0.1545
H 1884 1133 1937 0.0511 0.3355 0.1641
H -367 1118 -4184 -0.0188 0.3464 0.0219
H -303 -1301 -466 0.0990 -0.0081 0.2415
H 2483 -912 -941 -0.0713 0.0873 0.2868
H -2393 -2214 -1315 0.1166 0.1610 0.2941
H -199 -898 2851 -0.0763 0.1384 -0.0796
H -1681 -810 -221 -0.1448 0.0580 0.0852
H -529 1783 -1521 0.0051 -0.1312 0.0508
H 1607 3650 2744 0.1740 0.0394 -0.0130
H 485 588 -114 -0.1640 -0.1318 -0.1337
H -653 -123 -614 0.0599 -0.0042 -0.2522
H 7608 945 -219 0.0970 -0.2509 -0.1842
H -1845 -963 -4352 -0.0297 -0.2835 -0.2777

## FC(F)C/N=C/Cl

Energy above the relaxed shape: 457.1 kJ/mol

11
forces, positions
F -290 -2632 -365 -0.0225 0.1190 -0.1617
C -4646 9011 2633 -0.0617 -0.0296 -0.1456
F 1288 -1298 -832 -0.1913 -0.0258 -0.1845
C 2392 -4274 3987 -0.0605 -0.0400 -0.0040
N -5684 -15539 -18884 0.0872 -0.0402 0.0556
C 5193 19367 19650 0.0983 0.0309 0.1318
Cl -780 -224 50 0.2834 0.0587 0.1939
H 3847 -3545 -3876 0.0146 -0.0766 -0.1796
H -618 749 -283 -0.0786 -0.1480 0.0206
H -1050 965 -411 -0.1145 0.0183 0.0660
H 349 -2579 -1671 0.0522 0.1253 0.1929

## C#C/C=C\O[C@H](C=C)B(O)O

Energy above the relaxed shape: 346.0 kJ/mol

20
forces, positions
C -90 -197 798 0.0309 -0.3346 0.1083
C 1266 880 -2793 -0.0350 -0.2896 0.0178
C -2937 -10606 3962 -0.0545 -0.2306 -0.1208
C -3610 7054 -7698 -0.0397 -0.1108 -0.1375
O 3868 5172 4281 0.0308 -0.0350 -0.0700
C -2378 739 -2324 -0.0116 0.1031 -0.0441
C 6401 -2749 226 0.0907 0.2087 -0.0428
C -5901 -442 -461 0.2311 0.1780 -0.0382
B -660 -3913 3282 -0.0978 0.1129 0.0857
O 6387 1336 -10536 -0.1646 0.2155 0.1356
O -263 2560 -1037 -0.1093 -0.0052 0.1689
H -33 -117 198 0.0790 -0.3722 0.1946
H 503 956 -187 -0.1168 -0.2999 -0.1796
H 1405 -1361 1960 -0.0941 -0.0562 -0.2341
H 869 -822 994 -0.0841 0.1359 -0.1298
H -1320 1833 193 0.0711 0.3090 -0.0318
H 1146 861 44 0.3017 0.2532 -0.0261
H 968 -307 91 0.2465 0.0730 -0.0503
H -6195 -34 9444 -0.2109 0.2206 0.2030
H 575 -843 -438 -0.0581 -0.0789 0.1405

## CC/C=C/C=C/C=C/[SiH3]

Energy above the relaxed shape: 28.8 kJ/mol

23
forces, positions
C -15 15 22 -0.0113 -0.4623 0.0586
C -25 14 -16 0.0047 -0.3715 -0.0631
C -28 10 -13 0.0517 -0.2348 -0.0254
C 17 -33 -3 -0.0168 -0.1216 -0.0477
C 25 102 31 0.0303 0.0095 -0.0089
C -141 25 -65 -0.0380 0.1237 -0.0306
C 1781 -1743 690 0.0106 0.2541 0.0091
C -4489 831 -2157 -0.0461 0.3704 -0.0060
Si 665 731 416 0.0111 0.5338 0.0419
H 0 -10 -5 -0.0435 -0.5620 0.0291
H 7 -8 -6 -0.0851 -0.4214 0.1276
H 6 4 -1 0.0829 -0.4720 0.1126
H 6 -2 -6 0.0766 -0.4167 -0.1319
H 23 1 14 -0.0901 -0.3637 -0.1167
H 10 5 6 0.1477 -0.2284 0.0252
H -18 -2 -7 -0.1129 -0.1267 -0.0978
H -18 0 -11 0.1267 0.0147 0.0410
H -2 15 -1 -0.1345 0.1194 -0.0802
H 170 -309 52 0.1075 0.2560 0.0581
H 2051 303 1063 -0.1525 0.3638 -0.0602
H -48 -49 -27 0.0273 0.6245 -0.0736
H -47 -48 -30 -0.0794 0.5998 0.1381
H 71 150 53 0.1426 0.5123 0.1057